Enthalpies of isomers, calculated (gas phase, 298.15 K, machine-learned potential, ±1.1 kJ/mol)

C11H17NO6

isomer,ΔH relative to the lowest isomer listed (kJ/mol)
CC(=O)N[C@@H]1C[C@@H](C[C@H](O)C(=O)O)C[C@@H]1C(=O)O,19.5
CC(=O)N[C@@H]1C[C@@H](C[C@@H](O)C(=O)O)C[C@@H]1C(=O)O,18.7
CC(=O)N[C@@H]1C[C@@H](C[C@@H](O)C(=O)O)C[C@H]1C(=O)O,2.4
CC(=O)N[C@@H]1C[C@@H](C[C@H](O)C(=O)O)C[C@H]1C(=O)O,0.0

C9H9N5S

isomer,ΔH relative to the lowest isomer listed (kJ/mol)
Sc1[nH]cnc1C/C=N\c1ccncn1,2.9
Sc1[nH]cnc1C/C=N/c1ccncn1,0.0